**Enthalpies of isomers, computed (gas phase, 298.15 K, machine-learned potential, ±1 kJ/mol)**

C6H12N2O2:

| isomer | enthalpy above the lowest of these (kJ/mol) |
| --- | --- |
| COC(=O)C/C=N/CCN | 0.0 |
| COC(=O)C/C=N\CCN | 11.6 |

C16H22O:

| isomer | enthalpy above the lowest of these (kJ/mol) |
| --- | --- |
| CC(C)(C)[C@H]1CCC=C[C@H]1Oc1ccccc1 | 0.0 |
| CC(C)(C)[C@H]1CCC=C[C@@H]1Oc1ccccc1 | 1.3 |